Acidities, calculated (gas phase, 298.15 K, ±2 kJ/mol):

**C=CCC=CC(=O)CN**

ion formed: atom | deprotonation enthalpy (kJ/mol)
C=CCC=CC(=O)[CH-]N: C | 1497
C=CCC=CC(=O)C[NH-]: N | 1590

**O=CN1CCC([N+](=O)[O-])CC1**

O=CN1CC[C-]([N+](=O)[O-])CC1: C | 1455

**CN(C)C(COc1ccccc1)=NO**

CN(C)C(COc1ccccc1)=N[O-]: O | 1484

**Nc1nc(=O)[nH]cc1-c1cccs1**

Nc1nc(=O)[n-]cc1-c1cccs1: N | 1418
[NH-]c1nc(=O)[nH]cc1-c1cccs1: N | 1433

**O=CCC(CCC1CC1)[N+](=O)[O-]**

O=CC[C-](CCC1CC1)[N+](=O)[O-]: C | 1447
O=C[CH-]C(CCC1CC1)[N+](=O)[O-]: C | 1453